Conformers of O=[N+]([O-])C1=C[C@@H](Cc2ccccc2)C1, computed (gas phase, atoms numbered as in the SMILES, hydrogens last, machine-learned potential, ±0.004 eV)

conformer: shape | ΔE (eV)
1: O1-N2-C4-C5 0°; C5-C6-C7-C8 -67°; C6-C7-C8-C9 -85° | 0.000
2: O1-N2-C4-C5 179°; C5-C6-C7-C8 172°; C6-C7-C8-C9 -101° | 0.007
3: O1-N2-C4-C5 0°; C5-C6-C7-C8 51°; C6-C7-C8-C9 96° | 0.021